# Calculated proton affinities (isolated molecules, 298.15 K, machine-learned potential, ±2 kJ/mol)

## CSCNS(=O)(=O)CN

{"ion_formed": "CSCNS(=O)(=O)C[NH3+]", "atom": "N", "proton_affinity_kj_per_mol": 900}
{"ion_formed": "C[SH+]CNS(=O)(=O)CN", "atom": "S", "proton_affinity_kj_per_mol": 839}
{"ion_formed": "CSCNS(=O)(=[OH+])CN", "atom": "O", "proton_affinity_kj_per_mol": 827}

## CSCNS(=O)(=O)CO

{"ion_formed": "C[SH+]CNS(=O)(=O)CO", "atom": "S", "proton_affinity_kj_per_mol": 818}
{"ion_formed": "CSCNS(=O)(=[OH+])CO", "atom": "O", "proton_affinity_kj_per_mol": 816}